# Reaction energies, computed (gas phase, 298.15 K, ±3 kJ/mol)

reaction: ΔH (kJ/mol), ΔG (kJ/mol)
Fc1cc2ccc(Cc3ccccc3)cc2o1 + ClCl -> Fc1cc2ccc(C(Cl)c3ccccc3)cc2o1 + Cl: -118.0, -114.8
Fc1cc2ccc(Cc3ccccc3)cc2o1 + ClCl -> Fc1cc2c(Cl)cc(Cc3ccccc3)cc2o1 + Cl: -123.7, -121.3
Fc1cc2ccc(Cc3ccccc3)cc2o1 + O[N+](=O)[O-] -> O=[N+]([O-])c1c(Cc2ccccc2)ccc2cc(F)oc12 + O: -100.2, -92.6
Fc1cc2ccc(Cc3ccccc3)cc2o1 + C -> Cc1ccc2cc(F)oc2c1 + Cc1ccccc1: 10.8, -5.7
Fc1cc2ccc(Cc3ccccc3)cc2o1 + O[N+](=O)[O-] -> O=[N+]([O-])c1cc(Cc2ccccc2)cc2oc(F)cc12 + O: -127.4, -120.2
Fc1cc2ccc(Cc3ccccc3)cc2o1 + ClCl -> Fc1oc2cc(Cc3ccccc3)ccc2c1Cl + Cl: -103.1, -100.9
CCC(CC1CC1)C(=O)NCCc1ccccc1 + [H][H] -> CCCCC(CC)C(=O)NCCc1ccccc1: -146.3, -111.0
CCC(CC1CC1)C(=O)NCCc1ccccc1 + O -> CCC(CC1CC1)C(=O)O + NCCc1ccccc1: 33.3, 22.5
CCC(CC1CC1)C(=O)NCCc1ccccc1 + ClCl -> CCC(CC1(Cl)CC1)C(=O)NCCc1ccccc1 + Cl: -123.6, -116.5
CCC(CC1CC1)C(=O)NCCc1ccccc1 + O[N+](=O)[O-] -> CCC(CC1CC1)C(=O)NCCc1ccc([N+](=O)[O-])cc1 + O: -131.7, -123.0
CCC(CC1CC1)C(=O)NCCc1ccccc1 + ClCl -> CCC(CC1CC1)C(=O)NCCc1ccc(Cl)cc1 + Cl: -122.0, -119.3
CCC(CC1CC1)C(=O)NCCc1ccccc1 + ClCl -> CCC(CC1CC1)C(=O)NCCc1ccccc1Cl + Cl: -123.0, -115.5
CCC(CC1CC1)C(=O)NCCc1ccccc1 + ClCl -> CC(Cl)C(CC1CC1)C(=O)NCCc1ccccc1 + Cl: -131.7, -122.0
CCC(CC1CC1)C(=O)NCCc1ccccc1 + O[N+](=O)[O-] -> CCC(CC1CC1)C(=O)NCCc1cccc([N+](=O)[O-])c1 + O: -133.2, -122.8
C=CCCC(=O)C(=O)O + C#N -> C=CCCC(O)(C#N)C(=O)O: -48.1, -2.5
C=CCCC(=O)C(=O)O + O -> C=CCCC(O)(O)C(=O)O: -25.5, 20.9
C=CCCC(=O)C(=O)O + [H][H] -> C=CCCC(O)C(=O)O: -82.3, -46.0
C=CCCC(=O)C(=O)O + C -> C=CCC + CC(=O)C(=O)O: 10.6, 0.5
C=CCCC(=O)C(=O)O + C=CC=C -> O=C(O)C(=O)CCC1CC=CCC1: -166.6, -104.3
C=CCCC(=O)C(=O)O + O -> CC(O)CCC(=O)C(=O)O: -57.7, -6.5
C=CCCC(=O)C(=O)O + [H][H] -> CCCCC(=O)C(=O)O: -127.5, -91.3
C=CCCC(=O)C(=O)O + ClCl -> C=CC(Cl)CC(=O)C(=O)O + Cl: -120.0, -116.7
CN1CCC(C(C)(C)C)CC1=O + ClCl -> CN1CC(Cl)C(C(C)(C)C)CC1=O + Cl: -119.8, -115.0
CN1CCC(C(C)(C)C)CC1=O + C -> CC(C)C + CC1CCN(C)C(=O)C1: 10.4, 2.2
CN1CCC(C(C)(C)C)CC1=O + ClCl -> CN1CCC(C(C)(C)C)C(Cl)C1=O + Cl: -108.9, -104.2
Nc1nc(=O)[nH]cc1C1CCC1 + [H][H] -> CCCCc1c[nH]c(=O)nc1N: -139.5, -110.1
Nc1nc(=O)[nH]cc1C1CCC1 + [H][H] -> CCC(C)c1c[nH]c(=O)nc1N: -140.5, -109.1
Nc1nc(=O)[nH]cc1C1CCC1 + ClCl -> Nc1nc(=O)[nH]cc1C1CCC1Cl + Cl: -139.2, -134.9
Nc1nc(=O)[nH]cc1C1CCC1 + ClCl -> Nc1nc(=O)[nH]c(Cl)c1C1CCC1 + Cl: -107.4, -104.4
Nc1nc(=O)[nH]cc1C1CCC1 + ClCl -> Nc1nc(=O)[nH]cc1C1CC(Cl)C1 + Cl: -130.3, -127.5
Nc1nc(=O)[nH]cc1C1CCC1 + O[N+](=O)[O-] -> Nc1nc(=O)[nH]c([N+](=O)[O-])c1C1CCC1 + O: -88.5, -82.5
CSC(N)C(=O)NCNC(C)=O + O -> CC(=O)O + CSC(N)C(=O)NCN: 17.2, 11.7
CSC(N)C(=O)NCNC(C)=O + OO -> CC(=O)NCNC(=O)C(N)S(C)=O + O: -228.7, -221.2
CSC(N)C(=O)NCNC(C)=O + C -> CC + CSC(N)C(=O)NCNC=O: 38.0, 36.8
CSC(N)C(=O)NCNC(C)=O + ClCl -> CSC(N)C(=O)NCNC(=O)CCl + Cl: -109.8, -104.0
CSC(N)C(=O)NCNC(C)=O + C -> CC(=O)NCNC(C)=O + CSCN: 15.8, 2.5
CSC(N)C(=O)NCNC(C)=O + ClCl -> CC(=O)NCNC(=O)C(N)SCCl + Cl: -117.9, -111.9